Isomers (computed, isolated molecules, 298.15 K, from a machine-learned potential, ±0.3 kcal/mol)

C10H9N7O4

isomer: enthalpy above the lowest of these (kcal/mol)
COC(=O)/C(=N/c1nn[nH]n1)Oc1ncncc1C(C)=O: 0.0
COC(=O)/C(=N\c1nn[nH]n1)Oc1ncncc1C(C)=O: 1.7

C18H32F2N2

FC(F)[C@@H]1CCCC[C@H](C[C@@]23CCNCC[C@H]2NCC3)CC1: 0.0
FC(F)[C@@H]1CCCC[C@H](C[C@]23CCNCC[C@@H]2NCC3)CC1: 1.6
FC(F)[C@@H]1CCCC[C@@H](C[C@@]23CCNCC[C@H]2NCC3)CC1: 2.8

C6H9P

C#C[P@@H]CC(=C)C: 0.0
C=C[P@@H]CC#CC: 1.6
C#CC[P@@H]CC=C: 3.6
C#C[P@@H]CC1CC1: 9.3
C#CC[P@@H]C1CC1: 10.0